Geometry (computed, gas phase, Å, at the energy minimum)

**c1ncc2ccc(Cc3cn[nH]n3)cc2n1, C11H9N5**

25
C11H9N5
H -1.3254 4.1447 0.3342
H 2.2441 -1.3516 -1.1703
N 0.0719 1.7047 2.9237
C 0.2609 0.6315 -1.0887
C 1.3994 -1.5458 -0.5087
C 0.7763 -0.2367 -0.0885
N -0.9753 3.7765 2.3207
N 0.4649 -2.5449 -2.5670
N -0.5416 -3.3667 -2.8200
H -0.7606 -3.6600 -3.7541
C -0.2998 1.8331 -0.7525
H 0.3184 0.3238 -2.1245
C 0.1291 1.3602 1.6069
C -0.6226 -3.2057 -0.7524
C -0.9231 3.4388 1.0533
H -0.9628 -3.3587 0.2557
H -0.5126 3.1533 4.2383
C -0.4646 2.8690 3.1957
H 1.0890 -0.5169 2.0164
C -0.3726 2.2181 0.6075
N -1.2283 -3.8004 -1.7785
C 0.4371 -2.4242 -1.2384
H -0.6876 2.4975 -1.5133
C 0.7054 0.1235 1.2335
H 1.7804 -2.0631 0.3710

Rotational constants (GHz): 1.648, 0.254, 0.243

**CC(C)CSSCP(C)C, C7H17PS2**

27
C7H17PS2
C 0.7895 -2.1120 1.9696
H -1.7715 -2.7599 2.7343
H -1.2371 -0.2690 2.6577
H -0.0710 0.3383 1.4739
S -2.3302 0.3287 0.6913
H 0.8796 4.1982 -1.2143
H 2.4577 3.4615 -1.4805
H -2.5600 -2.5213 1.1719
C -1.6141 -2.7646 1.6533
H -1.4930 2.5775 -1.1565
H 0.6740 -2.0628 3.0542
C 1.3895 3.3453 -1.6608
C -0.9012 1.7612 -1.5698
H 1.4163 0.8157 -3.0451
H 1.5797 -1.4178 1.6832
H 1.1121 -3.1212 1.7144
H 1.1940 -0.4195 -1.7881
H 2.6658 0.5542 -1.8108
C -0.5247 -1.7722 1.2742
H -1.3320 -3.7758 1.3614
H -0.8787 1.8631 -2.6598
H -0.3647 -1.8202 0.1935
H 1.2108 3.3456 -2.7376
P 0.8075 1.7917 -0.8706
S -1.7789 0.2017 -1.2586
C 1.5922 0.5731 -1.9954
C -0.9116 -0.3394 1.6149

Rotational constants (GHz): 1.189, 0.493, 0.412

**CCOC(=O)c1cc(C(=O)/C=N/O)c(Cl)nn1, C9H8ClN3O4**

25
C9H8ClN3O4
C 1.1588 -1.1728 4.7641
C 1.2980 -1.7017 3.3613
C 0.4439 -0.0587 -1.0819
O 0.8403 -0.6600 2.4738
N -0.4323 2.2693 0.0949
N -2.3688 0.7166 -3.3723
N -0.0225 1.2647 0.8662
H 1.5001 -1.9245 5.4738
C -0.0150 0.8048 -3.3775
C -0.4327 2.1174 -1.2180
H 0.6937 -2.5909 3.1907
H -4.2114 0.6204 -3.5086
O 1.2777 -2.0149 0.7341
Cl -0.9336 3.4940 -2.1184
O 1.0263 0.6573 -3.9786
C 0.8915 -0.9640 1.1865
H 1.7561 -0.2736 4.8962
C 0.4130 0.1459 0.2983
C -0.0211 0.9568 -1.8838
H -1.3160 0.7570 -5.1696
C -1.3101 0.7716 -4.0850
O -3.4993 0.6509 -4.1535
H 2.3295 -1.9410 3.1084
H 0.1206 -0.9339 4.9833
H 0.8132 -0.9908 -1.4843

Rotational constants (GHz): 0.804, 0.203, 0.187

**CP(C)CCC(C)(C)C, C8H19P**

28
C8H19P
H 3.0357 0.7979 2.2458
H -0.1814 -0.8275 1.5767
H -1.6700 -3.0730 -2.2981
H -3.8568 -1.2272 -2.2598
H 0.7877 -1.2223 0.1722
H 2.8008 -0.7635 1.4556
C 1.2427 0.6861 1.0296
C 0.2333 -0.4105 0.6537
H -3.7698 0.2335 -1.2787
C 2.2867 0.0608 1.9526
H -0.2368 -2.8234 -1.3085
H 1.2873 2.5623 2.1041
H 1.2480 1.7293 -0.8843
C -0.9187 0.0166 -0.2505
H 1.8219 -0.3288 2.8595
P -2.0735 -1.3747 -0.6139
H -0.6369 -1.6587 -2.5888
H 2.4281 0.4193 -0.7683
C -1.0517 -2.3137 -1.8197
C 0.5516 1.8315 1.7650
H -1.5136 0.7946 0.2340
H 0.0129 1.4642 2.6403
H 2.7133 1.9476 0.0676
H -2.6039 -0.0148 -2.5936
C -3.1735 -0.5107 -1.8051
H -0.1583 2.3514 1.1220
H -0.5500 0.4276 -1.1950
C 1.9449 1.2261 -0.2143

Rotational constants (GHz): 2.520, 0.607, 0.575

**CS(=O)(=O)CC(=O)CCCO, C6H12O4S**

23
C6H12O4S
C 0.9867 1.4673 -2.0425
H -0.5631 -2.6330 0.3063
C -0.9551 -1.6376 0.5110
S -0.2011 1.9423 -0.8352
O -0.2989 -1.2674 -1.7599
C -0.7765 -0.8215 -0.7427
H -0.6166 -0.0107 1.9100
H -1.9689 0.8210 0.1147
C -1.3667 0.5898 -0.7637
H 0.4771 1.2776 -2.9825
H 1.5173 0.5844 -1.6973
H 1.5983 -0.7896 2.7088
H 1.5056 -2.1823 1.6303
O -0.9256 3.0822 -1.3077
H 1.6530 2.3232 -2.1286
C -0.3202 -1.0536 1.7735
H -2.0355 -1.7251 0.6632
O 1.7626 -0.4310 0.6732
H -1.9764 0.6838 -1.6605
C 1.1968 -1.1446 1.7558
H -0.6955 -1.6036 2.6384
O 0.4626 2.0274 0.4425
H 1.5400 0.5011 0.7927

Rotational constants (GHz): 1.474, 0.738, 0.655